Calculated bond dissociation enthalpy by substituent (isolated molecules, 298.15 K, from a machine-learned potential, ±2 kJ/mol)

{"substituent": "dimethylamino", "molecule": "CN(C)c1ccc(C=O)cc1", "product": "CN(C)c1[c]cc(C=O)cc1 + [H]", "bond_dissociation_enthalpy_kj_per_mol": 465}
{"substituent": "tert-butyl", "molecule": "CC(C)(C)c1ccc(C=O)cc1", "product": "CC(C)(C)c1[c]cc(C=O)cc1 + [H]", "bond_dissociation_enthalpy_kj_per_mol": 466}
{"substituent": "cyclopropyl", "molecule": "O=Cc1ccc(C2CC2)cc1", "product": "O=Cc1c[c]c(C2CC2)cc1 + [H]", "bond_dissociation_enthalpy_kj_per_mol": 470}
{"substituent": "vinyl", "molecule": "C=Cc1ccc(C=O)cc1", "product": "C=Cc1[c]cc(C=O)cc1 + [H]", "bond_dissociation_enthalpy_kj_per_mol": 471}
{"substituent": "methylthio", "molecule": "CSc1ccc(C=O)cc1", "product": "CSc1[c]cc(C=O)cc1 + [H]", "bond_dissociation_enthalpy_kj_per_mol": 471}
{"substituent": "methoxymethyl", "molecule": "COCc1ccc(C=O)cc1", "product": "COCc1[c]cc(C=O)cc1 + [H]", "bond_dissociation_enthalpy_kj_per_mol": 471}
{"substituent": "hydroxymethyl", "molecule": "O=Cc1ccc(CO)cc1", "product": "O=Cc1c[c]c(CO)cc1 + [H]", "bond_dissociation_enthalpy_kj_per_mol": 472}
{"substituent": "H", "molecule": "O=Cc1ccccc1 (benzaldehyde)", "product": "O=Cc1c[c]ccc1 + [H]", "bond_dissociation_enthalpy_kj_per_mol": 472}
{"substituent": "aminomethyl", "molecule": "NCc1ccc(C=O)cc1", "product": "NCc1[c]cc(C=O)cc1 + [H]", "bond_dissociation_enthalpy_kj_per_mol": 472}
{"substituent": "mercapto", "molecule": "O=Cc1ccc(S)cc1", "product": "O=Cc1c[c]c(S)cc1 + [H]", "bond_dissociation_enthalpy_kj_per_mol": 472}
{"substituent": "amino", "molecule": "Nc1ccc(C=O)cc1", "product": "Nc1[c]cc(C=O)cc1 + [H]", "bond_dissociation_enthalpy_kj_per_mol": 474}
{"substituent": "hydroperoxy", "molecule": "O=Cc1ccc(OO)cc1", "product": "O=Cc1c[c]c(OO)cc1 + [H]", "bond_dissociation_enthalpy_kj_per_mol": 479}
{"substituent": "methylsulfonyl", "molecule": "CS(=O)(=O)c1ccc(C=O)cc1", "product": "CS(=O)(=O)c1[c]cc(C=O)cc1 + [H]", "bond_dissociation_enthalpy_kj_per_mol": 479}
{"substituent": "trifluoromethyl", "molecule": "O=Cc1ccc(C(F)(F)F)cc1", "product": "O=Cc1c[c]c(C(F)(F)F)cc1 + [H]", "bond_dissociation_enthalpy_kj_per_mol": 479}
{"substituent": "chloro", "molecule": "O=Cc1ccc(Cl)cc1", "product": "O=Cc1c[c]c(Cl)cc1 + [H]", "bond_dissociation_enthalpy_kj_per_mol": 480}
{"substituent": "cyano", "molecule": "N#Cc1ccc(C=O)cc1", "product": "N#Cc1[c]cc(C=O)cc1 + [H]", "bond_dissociation_enthalpy_kj_per_mol": 480}
{"substituent": "dimethoxyphosphoryloxy", "molecule": "COP(=O)(OC)Oc1ccc(C=O)cc1", "product": "COP(=O)(OC)Oc1[c]cc(C=O)cc1 + [H]", "bond_dissociation_enthalpy_kj_per_mol": 481}
{"substituent": "phosphonooxy", "molecule": "O=Cc1ccc(OP(=O)(O)O)cc1", "product": "O=Cc1c[c]c(OP(=O)(O)O)cc1 + [H]", "bond_dissociation_enthalpy_kj_per_mol": 481}
{"substituent": "nitrooxy", "molecule": "O=Cc1ccc(O[N+](=O)[O-])cc1", "product": "O=Cc1c[c]c(O[N+](=O)[O-])cc1 + [H]", "bond_dissociation_enthalpy_kj_per_mol": 483}
{"substituent": "fluoro", "molecule": "O=Cc1ccc(F)cc1", "product": "O=Cc1c[c]c(F)cc1 + [H]", "bond_dissociation_enthalpy_kj_per_mol": 484}

{"substituent": "vinyl", "molecule": "C=CCC(=O)COC(C)=O", "product": "[CH2]C=C + CC(=O)OC[C]=O", "bond_dissociation_enthalpy_kj_per_mol": 291}
{"substituent": "phenyl", "molecule": "CC(=O)OCC(=O)Cc1ccccc1", "product": "CC(=O)OC[C]=O + [CH2]c1ccccc1", "bond_dissociation_enthalpy_kj_per_mol": 303}
{"substituent": "formyl", "molecule": "CC(=O)OCC(=O)CC=O", "product": "CC(=O)OC[C]=O + [CH2]C=O", "bond_dissociation_enthalpy_kj_per_mol": 319}
{"substituent": "mercapto", "molecule": "CC(=O)OCC(=O)CS", "product": "CC(=O)OC[C]=O + [CH2]S", "bond_dissociation_enthalpy_kj_per_mol": 324}
{"substituent": "nitroamino", "molecule": "CC(=O)OCC(=O)CN[N+](=O)[O-]", "product": "CC(=O)OC[C]=O + [CH2]N[N+](=O)[O-]", "bond_dissociation_enthalpy_kj_per_mol": 329}
{"substituent": "acetamido", "molecule": "CC(=O)NCC(=O)COC(C)=O", "product": "[CH2]NC(C)=O + CC(=O)OC[C]=O", "bond_dissociation_enthalpy_kj_per_mol": 331}
{"substituent": "acetyl", "molecule": "CC(=O)CC(=O)COC(C)=O", "product": "[CH2]C(C)=O + CC(=O)OC[C]=O", "bond_dissociation_enthalpy_kj_per_mol": 331}
{"substituent": "carboxy", "molecule": "CC(=O)OCC(=O)CC(=O)O", "product": "CC(=O)OC[C]=O + [CH2]C(=O)O", "bond_dissociation_enthalpy_kj_per_mol": 333}
{"substituent": "methoxy", "molecule": "COCC(=O)COC(C)=O", "product": "[CH2]OC + CC(=O)OC[C]=O", "bond_dissociation_enthalpy_kj_per_mol": 336}
{"substituent": "cyclopropyl", "molecule": "CC(=O)OCC(=O)CC1CC1", "product": "CC(=O)OC[C]=O + [CH2]C1CC1", "bond_dissociation_enthalpy_kj_per_mol": 342}
{"substituent": "bromo", "molecule": "CC(=O)OCC(=O)CBr", "product": "CC(=O)OC[C]=O + [CH2]Br", "bond_dissociation_enthalpy_kj_per_mol": 344}
{"substituent": "methylsulfonyloxy", "molecule": "CC(=O)OCC(=O)COS(C)(=O)=O", "product": "CC(=O)OC[C]=O + [CH2]OS(C)(=O)=O", "bond_dissociation_enthalpy_kj_per_mol": 345}
{"substituent": "hydroxy", "molecule": "CC(=O)OCC(=O)CO", "product": "CC(=O)OC[C]=O + [CH2]O", "bond_dissociation_enthalpy_kj_per_mol": 345}
{"substituent": "carbamoyl", "molecule": "CC(=O)OCC(=O)CC(N)=O", "product": "CC(=O)OC[C]=O + [CH2]C(N)=O", "bond_dissociation_enthalpy_kj_per_mol": 346}
{"substituent": "trifluoromethyl", "molecule": "CC(=O)OCC(=O)CC(F)(F)F", "product": "CC(=O)OC[C]=O + [CH2]C(F)(F)F", "bond_dissociation_enthalpy_kj_per_mol": 352}
{"substituent": "ethyl", "molecule": "CCCC(=O)COC(C)=O", "product": "[CH2]CC + CC(=O)OC[C]=O", "bond_dissociation_enthalpy_kj_per_mol": 356}
{"substituent": "isopropyl", "molecule": "CC(=O)OCC(=O)CC(C)C", "product": "CC(=O)OC[C]=O + [CH2]C(C)C", "bond_dissociation_enthalpy_kj_per_mol": 358}
{"substituent": "H", "molecule": "CC(=O)COC(C)=O", "product": "[CH3] + CC(=O)OC[C]=O", "bond_dissociation_enthalpy_kj_per_mol": 358}
{"substituent": "aminomethyl", "molecule": "CC(=O)OCC(=O)CCN", "product": "CC(=O)OC[C]=O + [CH2]CN", "bond_dissociation_enthalpy_kj_per_mol": 365}
{"substituent": "hydroxymethyl", "molecule": "CC(=O)OCC(=O)CCO", "product": "CC(=O)OC[C]=O + [CH2]CO", "bond_dissociation_enthalpy_kj_per_mol": 369}

{"substituent": "vinyl", "molecule": "C=CCC(CC)OC(C)=O", "product": "C=C[CH]C(CC)OC(C)=O + [H]", "bond_dissociation_enthalpy_kj_per_mol": 365}
{"substituent": "4-pyridyl", "molecule": "CCC(Cc1ccncc1)OC(C)=O", "product": "CCC([CH]c1ccncc1)OC(C)=O + [H]", "bond_dissociation_enthalpy_kj_per_mol": 378}
{"substituent": "4-(trifluoromethyl)phenyl", "molecule": "CCC(Cc1ccc(C(F)(F)F)cc1)OC(C)=O", "product": "CCC([CH]c1ccc(C(F)(F)F)cc1)OC(C)=O + [H]", "bond_dissociation_enthalpy_kj_per_mol": 379}
{"substituent": "methoxy", "molecule": "CCC(COC)OC(C)=O", "product": "CCC([CH]OC)OC(C)=O + [H]", "bond_dissociation_enthalpy_kj_per_mol": 396}
{"substituent": "hydroxymethyl", "molecule": "CCC(CCO)OC(C)=O", "product": "CCC([CH]CO)OC(C)=O + [H]", "bond_dissociation_enthalpy_kj_per_mol": 420}
{"substituent": "propargyl", "molecule": "C#CCCC(CC)OC(C)=O", "product": "C#CC[CH]C(CC)OC(C)=O + [H]", "bond_dissociation_enthalpy_kj_per_mol": 420}
{"substituent": "aminomethyl", "molecule": "CCC(CCN)OC(C)=O", "product": "CCC([CH]CN)OC(C)=O + [H]", "bond_dissociation_enthalpy_kj_per_mol": 420}
{"substituent": "H", "molecule": "CCC(C)OC(C)=O", "product": "[CH2]C(CC)OC(C)=O + [H]", "bond_dissociation_enthalpy_kj_per_mol": 431}